## Calculated electron affinities of radicals (gas phase, 298.15 K, ±1.6 kJ/mol)

radical: anion | electron affinity (kJ/mol)
- B[CH]C#N: B[CH-]C#N | 297
- B[CH]C(C)=O: B[CH-]C(C)=O | 270